## Enthalpies of isomers, computed (gas phase, 298.15 K)

### C7H14O3 (±0.009 eV)

isomer: ΔH relative to the lowest isomer listed (eV)
OCCC[C@@H](CO)[C@H]1CO1: 0.042
OCCC[C@@H](CO)[C@@H]1CO1: 0.000

### C9H13NO (±0.009 eV)

C=C(C)/N=C\C=C/CC(C)=O: 0.199
C=C(C)/N=C\C=C\CC(C)=O: 0.111
C=C(C)/N=C/C=C\CC(C)=O: 0.083
C=C(C)/N=C/C=C/CC(C)=O: 0.000

### C11H17ClN2 (±0.03 eV)

CN(C)c1c(C(C)(C)C)ccnc1Cl: 0.368
CN(C)[C@@H](CN)Cc1ccc(Cl)cc1: 0.341
CN(C)CC[C@@H](Cl)c1ccc(N)cc1: 0.000

### C6H10FN (±0.008 eV)

C/N=C(/CF)C1CC1: 0.026
C/N=C(\CF)C1CC1: 0.000

### C9H16O2 (±0.02 eV)

C=CC(CC1CC1)(OC)OC: 3.284
C#CC[C@@H](O)[C@H](O)CC(C)C: 2.678
CC(=O)C[C@@H](CO)CC1CC1: 1.997
C=C[C@@H](CC(C)C)OC(C)=O: 1.104
CC(=O)OC/C=C/C(C)(C)C: 1.060
CC(C)C(=O)CC(=O)C(C)C: 0.905
CC[C@@H]1CC[C@H](CC(=O)O)C1: 0.217
CC[C@@H]1CCC[C@H](C(=O)O)C1: 0.000

### C6H8FNO3 (±0.009 eV)

CC(=O)N/C=C/C(=O)OCF: 0.227
CC(=O)N/C=C\C(=O)OCF: 0.000

### C13H21N7O (±0.013 eV)

N#C[C@@H]1CCN[C@@H](CCc2c(CN)nnc(O)c2NN)C1: 0.049
N#C[C@@H]1CCN[C@H](CCc2c(CN)nnc(O)c2NN)C1: 0.000

### C10H11NO2 (±0.01 eV)

C#CC/N=C(/Cc1ccco1)OC: 0.167
C#CC/N=C(\Cc1ccco1)OC: 0.000